# Bonds broken and formed, calculated (gas phase, 298.15 K, bond dissociation enthalpies in kcal/mol, ±0.6 kcal/mol)

CC(=O)NCOC(=N)CCc1ccccc1 + Br -> BrCCc1ccccc1 + CC(=O)NCOC=N
Broken: C-C in CC(=O)NCOC(=N)CCc1ccccc1 98.4, Br-H in Br 87.2
Formed: C-Br in BrCCc1ccccc1 71.8, C-H in CC(=O)NCOC=N 101.5
ΔH = 185.6 - 173.3 = 12.3 kcal/mol

CC(=O)OCOC(=N)Cc1ccccc1 + ClCl -> CC(=O)OCl + N=C(Cc1ccccc1)OCCl
Broken: O-C in CC(=O)OCOC(=N)Cc1ccccc1 89.5, Cl-Cl in ClCl 57.8
Formed: O-Cl in CC(=O)OCl 47.0, C-Cl in N=C(Cc1ccccc1)OCCl 83.0
ΔH = 147.3 - 130.0 = 17.3 kcal/mol

CC(C)(C)COC(=N)CN + S -> NCS + CC(C)(C)COC=N
Broken: C-C in CC(C)(C)COC(=N)CN 87.7, S-H in S 90.9
Formed: C-S in NCS 69.1, C-H in CC(C)(C)COC=N 101.0
ΔH = 178.6 - 170.1 = 8.5 kcal/mol

CC(C)CC(=N)OCc1ccc([N+](=O)[O-])cc1 + O -> CC(C)O + CC(=N)OCc1ccc([N+](=O)[O-])cc1
Broken: C-C in CC(C)CC(=N)OCc1ccc([N+](=O)[O-])cc1 82.1, O-H in O 118.6
Formed: C-O in CC(C)O 95.4, C-H in CC(=N)OCc1ccc([N+](=O)[O-])cc1 96.3
ΔH = 200.7 - 191.7 = 9.0 kcal/mol